Conformers, computed (isolated molecules, atoms numbered as in the SMILES, hydrogens last, machine-learned potential, ±0.4 kJ/mol)

**FC(F)(F)[C@H]1CC[C@H](O[C@H]2CCNCN2)C1**

conformer	shape	energy above the lowest (kJ/mol)
1	F1-C2-C5-C6 -56°; C7-C8-O9-C10 107°; C8-O9-C10-C11 -58°; O9 on C10 equatorial	0.00
2	F1-C2-C5-C6 63°; C7-C8-O9-C10 -179°; C8-O9-C10-C11 -37°; O9 on C10 equatorial	3.03
3	F1-C2-C5-C6 -180°; C7-C8-O9-C10 -58°; C8-O9-C10-C11 154°; O9 on C10 equatorial	7.75
4	F1-C2-C5-C6 -56°; C7-C8-O9-C10 167°; C8-O9-C10-C11 171°	8.66
5	F1-C2-C5-C6 64°; C7-C8-O9-C10 105°; C8-O9-C10-C11 -57°; O9 on C10 equatorial	9.49

**FC(F)(F)[C@H]1CC[C@H](OCCC[C@H]2CCCCCOC2)C1**

conformer	shape	energy above the lowest (kJ/mol)
1	F1-C2-C5-C6 -177°; C7-C8-O9-C10 169°; C8-O9-C10-C11 -174°; O9-C10-C11-C12 -63°; C10-C11-C12-C13 -58°	0.00
2	F1-C2-C5-C6 59°; C7-C8-O9-C10 172°; C8-O9-C10-C11 -176°; O9-C10-C11-C12 -64°; C10-C11-C12-C13 172°	5.23
3	F1-C2-C5-C6 -63°; C7-C8-O9-C10 172°; C8-O9-C10-C11 -179°; O9-C10-C11-C12 -57°; C10-C11-C12-C13 -57°	6.39
4	F1-C2-C5-C6 62°; C7-C8-O9-C10 173°; C8-O9-C10-C11 -177°; O9-C10-C11-C12 -63°; C10-C11-C12-C13 -171°	6.85
5	F1-C2-C5-C6 -179°; C7-C8-O9-C10 71°; C8-O9-C10-C11 175°; O9-C10-C11-C12 -178°; C10-C11-C12-C13 -176°	8.95

**FC(F)(F)[C@H]1CC[C@H](OCCC[C@@H]2CCCCCOC2)C1**

conformer	shape	energy above the lowest (kJ/mol)
1	F1-C2-C5-C6 63°; C7-C8-O9-C10 174°; C8-O9-C10-C11 171°; O9-C10-C11-C12 -63°; C10-C11-C12-C13 -93°	0.00
2	F1-C2-C5-C6 -57°; C7-C8-O9-C10 83°; C8-O9-C10-C11 -179°; O9-C10-C11-C12 -76°; C10-C11-C12-C13 56°	10.51
3	F1-C2-C5-C6 -59°; C7-C8-O9-C10 165°; C8-O9-C10-C11 175°; O9-C10-C11-C12 -64°; C10-C11-C12-C13 -169°	11.82
4	F1-C2-C5-C6 64°; C7-C8-O9-C10 169°; C8-O9-C10-C11 -178°; O9-C10-C11-C12 63°; C10-C11-C12-C13 -173°	12.10
5	F1-C2-C5-C6 -57°; C7-C8-O9-C10 166°; C8-O9-C10-C11 -79°; O9-C10-C11-C12 -50°; C10-C11-C12-C13 -54°	14.95

**FC(F)(F)[C@H]1CC[C@@H](OCCC[C@@H]2CCCCCOC2)C1**

conformer	shape	energy above the lowest (kJ/mol)
1	F1-C2-C5-C6 179°; C7-C8-O9-C10 -167°; C8-O9-C10-C11 -173°; O9-C10-C11-C12 66°; C10-C11-C12-C13 -170°	0.00
2	F1-C2-C5-C6 -63°; C7-C8-O9-C10 -172°; C8-O9-C10-C11 -179°; O9-C10-C11-C12 -177°; C10-C11-C12-C13 -168°	2.06
3	F1-C2-C5-C6 179°; C7-C8-O9-C10 -78°; C8-O9-C10-C11 -179°; O9-C10-C11-C12 -63°; C10-C11-C12-C13 -171°	3.40
4	F1-C2-C5-C6 60°; C7-C8-O9-C10 -172°; C8-O9-C10-C11 176°; O9-C10-C11-C12 175°; C10-C11-C12-C13 56°	4.38
5	F1-C2-C5-C6 -61°; C7-C8-O9-C10 -78°; C8-O9-C10-C11 -175°; O9-C10-C11-C12 179°; C10-C11-C12-C13 179°	4.93

**FC(F)(F)[C@H]1CC[C@H]1CCC[C@H]1CC[C@H]2CNCC[C@@H]12**

conformer	shape	energy above the lowest (kJ/mol)
1	F1-C2-C5-C6 73°; C7-C8-C9-C10 -76°; C8-C9-C10-C11 178°; C9-C10-C11-C12 180°; C10-C11-C12-C13 65°; C14 on C15 axial; C12 on C20 equatorial	0.00
2	F1-C2-C5-C6 -49°; C7-C8-C9-C10 -66°; C8-C9-C10-C11 -67°; C9-C10-C11-C12 -177°; C10-C11-C12-C13 176°; C14 on C15 axial; C12 on C20 equatorial	1.53
3	F1-C2-C5-C6 71°; C7-C8-C9-C10 -68°; C8-C9-C10-C11 -180°; C9-C10-C11-C12 178°; C10-C11-C12-C13 64°; C14 on C15 axial; C12 on C20 equatorial	1.75
4	F1-C2-C5-C6 -171°; C7-C8-C9-C10 -177°; C8-C9-C10-C11 68°; C9-C10-C11-C12 177°; C10-C11-C12-C13 65°; C14 on C15 axial; C12 on C20 equatorial	2.22
5	F1-C2-C5-C6 -49°; C7-C8-C9-C10 -63°; C8-C9-C10-C11 -59°; C9-C10-C11-C12 -58°; C10-C11-C12-C13 -179°; C14 on C15 axial; C12 on C20 equatorial	3.13

**FC(F)(F)[C@H]1CC[C@H]1CCC[C@@H]1CC[C@@H]2CNCC[C@@H]12**

conformer	shape	energy above the lowest (kJ/mol)
1	F1-C2-C5-C6 -48°; C7-C8-C9-C10 -76°; C8-C9-C10-C11 180°; C9-C10-C11-C12 -179°; C10-C11-C12-C13 -65°; C14 on C15 equatorial; C12 on C20 equatorial	0.00
2	F1-C2-C5-C6 -168°; C7-C8-C9-C10 -75°; C8-C9-C10-C11 -68°; C9-C10-C11-C12 -175°; C10-C11-C12-C13 -65°; C14 on C15 equatorial; C12 on C20 equatorial	2.39
3	F1-C2-C5-C6 -55°; C7-C8-C9-C10 -179°; C8-C9-C10-C11 177°; C9-C10-C11-C12 170°; C10-C11-C12-C13 -180°; C14 on C15 equatorial; C12 on C20 equatorial	7.82
4	F1-C2-C5-C6 -175°; C7-C8-C9-C10 179°; C8-C9-C10-C11 60°; C9-C10-C11-C12 170°; C10-C11-C12-C13 -176°; C14 on C15 equatorial; C12 on C20 equatorial	8.71